# Reaction energies, calculated (isolated molecules, 298.15 K, ±0.5 kcal/mol)

reaction,ΔH (kcal/mol)
CSCOO + CSC ⇌ CSCO + CS(C)=O,-44.8
CSCOO + OO ⇌ CS(=O)COO + O,-51.2